**Reaction enthalpies from bond strengths (calculated, gas phase, 298.15 K, bond dissociation enthalpies in kJ/mol, from a machine-learned potential, ±2 kJ/mol)**

(4-cyanophenyl)oxirane (N#Cc1ccc(C2CO2)cc1) + hydrogen chloride (Cl) -> N#Cc1ccc(C2CO2)cc1Cl + hydrogen ([H][H]): ΔH 71.1 kJ/mol
  broken: C-H in (4-cyanophenyl)oxirane (N#Cc1ccc(C2CO2)cc1) 479.0, Cl-H in hydrogen chloride (Cl) 431.1
  formed: C-Cl in N#Cc1ccc(C2CO2)cc1Cl 403.6, H-H in hydrogen ([H][H]) 435.4